Proton affinities (calculated, isolated molecules, 298.15 K, ±2 kJ/mol)

CC(=O)OC1=CC(c2ccc(C)cc2)C1

{"ion_formed": "CC(=[OH+])OC1=CC(c2ccc(C)cc2)C1", "atom": "O", "proton_affinity_kj_per_mol": 831}

CC(=O)OC1=CC(c2ccc(Cl)cc2)C1

{"ion_formed": "CC(=[OH+])OC1=CC(c2ccc(Cl)cc2)C1", "atom": "O", "proton_affinity_kj_per_mol": 815}

CC(=O)OC1=CC(c2ccco2)C1

{"ion_formed": "CC(=[OH+])OC1=CC(c2ccco2)C1", "atom": "O", "proton_affinity_kj_per_mol": 848}

CC(C)(C)C1=CC(C2CO2)C1

{"ion_formed": "CC(C)(C)C1=CC(C2C[OH+]2)C1", "atom": "O", "proton_affinity_kj_per_mol": 846}

CC(C)C1=CC(c2ccc(C#N)cc2)C1

{"ion_formed": "CC(C)C1=CC(c2ccc(C#[NH+])cc2)C1", "atom": "N", "proton_affinity_kj_per_mol": 835}

CC(C)C1C=C(N)C1

{"ion_formed": "CC(C)C1C=C([NH3+])C1", "atom": "N", "proton_affinity_kj_per_mol": 877}

CC1C=C(C#N)C1

{"ion_formed": "CC1C=C(C#[NH+])C1", "atom": "N", "proton_affinity_kj_per_mol": 809}

CC1C=C(C(N)=O)C1

{"ion_formed": "CC1C=C(C(N)=[OH+])C1", "atom": "O", "proton_affinity_kj_per_mol": 899}